Computed geometry (isolated molecules, Å, at the energy minimum)

C=C[C@@H](C[C@H](C=C)P(C)C)C(N)=O, C10H18NOP

Rotational constants (GHz): 1.081, 0.389, 0.334

31
C=C[C@@H](C[C@H](C=C)P(C)C)C(N)=O
H -3.281 -0.650 -1.106
H 3.136 -1.046 -0.270
N 3.136 2.754 -0.689
H 1.504 0.441 -1.161
H -0.648 1.610 -0.622
P -2.326 -0.182 1.127
H -0.941 -0.648 -1.770
H -2.092 -2.357 2.178
H 2.241 1.075 1.753
O 1.009 3.280 -1.219
C 1.398 1.090 -0.285
H 3.783 2.082 -0.324
C -0.566 -1.129 -0.871
H -2.555 -2.548 0.473
H -3.077 1.092 -0.810
C 3.086 -0.501 0.664
C 2.286 0.557 0.799
C -0.070 1.097 0.148
H -0.118 -2.922 -1.888
H 3.696 -0.855 1.483
C -3.360 0.140 -0.360
H -3.755 -2.046 1.685
H -0.175 1.686 1.062
C 1.809 2.485 -0.765
H -4.399 0.221 -0.044
H 3.466 3.628 -1.055
C -0.619 -0.314 0.377
H -0.027 -0.812 1.152
H 0.281 -2.892 -0.082
C -0.110 -2.380 -0.953
C -2.713 -1.957 1.376

C=C[C@H](C[C@H](C=C)C(N)=O)P(C)C, C10H18NOP

Rotational constants (GHz): 0.974, 0.428, 0.383

31
C=C[C@H](C[C@H](C=C)C(N)=O)P(C)C
H -2.266 -0.571 -2.086
H -1.122 3.083 1.558
C 1.389 -0.910 -0.208
H -1.997 2.293 2.865
H 1.257 -0.970 0.877
C -2.481 0.474 -1.912
H 0.197 -0.459 -1.938
H -0.639 -1.358 -0.699
H 2.920 0.604 1.504
H 0.238 1.562 -0.417
C -1.725 1.235 -1.116
H -1.998 2.277 -0.995
C 3.122 0.773 0.454
H -3.027 -0.255 0.821
P -0.847 0.667 1.502
C 1.789 -2.321 -0.646
C 0.056 -0.534 -0.856
H 3.421 -3.529 -0.768
O 0.974 -3.151 -1.000
H 2.656 0.312 -1.536
H -2.685 2.300 1.232
H 3.872 1.508 0.200
C -0.528 0.782 -0.342
H 3.769 -1.908 -0.243
H -1.896 -1.525 1.340
H -2.673 -0.504 2.545
C -1.759 2.233 1.804
C -2.249 -0.515 1.541
H -3.338 0.893 -2.421
N 3.116 -2.593 -0.572
C 2.451 0.110 -0.489

C=CC/C=C/C(=O)OCCC#N, C9H11NO2

Rotational constants (GHz): 3.080, 0.294, 0.281

23
C=CC/C=C/C(=O)OCCC#N
C 0.327 0.841 -0.421
H 3.022 1.611 0.042
H 3.638 0.052 -0.521
C 2.198 0.961 -1.837
C -2.822 -2.886 1.522
N 5.392 2.245 -1.941
C -2.973 -1.735 0.871
H 2.510 0.431 -2.732
H -2.544 -2.907 2.568
C -0.747 -0.048 0.059
H -3.248 -1.748 -0.178
C 3.343 1.052 -0.835
O 1.128 0.187 -1.294
C 4.496 1.719 -1.435
H 1.842 1.955 -2.099
H -3.702 0.201 1.381
H -2.630 -0.492 2.570
O 0.500 1.991 -0.103
H -2.974 -3.835 1.029
C -2.786 -0.387 1.493
H -1.564 1.443 1.246
H -0.754 -1.063 -0.309
C -1.655 0.411 0.923

C=CC/C=C\C(=O)OCCC#N, C9H11NO2

Rotational constants (GHz): 2.184, 0.351, 0.316

23
C=CC/C=C\C(=O)OCCC#N
N -3.231 -1.881 4.321
C -2.062 -1.807 1.089
C 2.325 1.709 -0.715
H -2.875 -2.501 0.901
C 2.136 0.380 -1.392
O -1.772 -1.213 -0.177
H 3.952 2.398 -1.863
H 2.180 -0.412 -0.648
H -1.654 -0.062 2.284
C -0.358 -0.092 -1.633
H 3.348 3.541 -0.542
C -2.904 -1.356 3.345
H -3.315 -0.160 1.685
C -2.485 -0.737 2.090
H -1.191 -2.345 1.454
H 2.934 0.230 -2.118
O 0.237 -0.606 0.637
C 0.816 0.347 -2.105
H 0.816 0.752 -3.111
C 3.255 2.598 -1.059
H 1.637 1.925 0.094
H -1.240 -0.065 -2.256
C -0.548 -0.643 -0.281

CC(C)(C)[C@@H]1COC(=O)[C@@H]1C1CCC1, C12H20O2

Rotational constants (GHz): 0.989, 0.561, 0.452

34
CC(C)(C)[C@@H]1COC(=O)[C@@H]1C1CCC1
H 0.311 -1.694 -1.736
C 1.416 0.094 -1.152
H 2.383 0.207 0.802
H 0.765 1.658 1.135
H 2.962 -1.084 -0.239
C -2.513 -1.343 1.131
C 2.068 -0.544 0.077
H -0.543 -1.603 0.302
H 2.784 1.795 -1.124
C 0.330 2.036 0.209
H -2.493 -1.297 3.396
C -1.161 -0.772 0.642
H 1.916 -1.561 -2.452
O -1.009 2.481 0.485
H 0.893 2.901 -0.128
H -1.420 -2.493 2.643
H 3.338 0.431 -2.090
O -3.083 1.694 0.236
C -1.169 0.316 -0.433
H 0.596 -0.555 -3.053
C -0.825 -0.454 2.120
C 0.171 0.950 -0.851
C 2.457 1.008 -1.806
H 1.416 -1.251 0.581
H -1.162 0.547 2.394
H 2.057 1.480 -2.704
C -1.904 1.534 0.105
H -2.890 -2.230 0.627
C -1.875 -1.510 2.527
H 0.202 -0.588 2.454
H -1.720 -0.062 -1.293
C 1.033 -0.994 -2.154
H -0.050 1.476 -1.787
H -3.282 -0.573 1.138

CC(C)(C)[C@@H]1COC(=O)[C@H]1C1CCC1, C12H20O2

Rotational constants (GHz): 0.986, 0.534, 0.423

34
CC(C)(C)[C@@H]1COC(=O)[C@H]1C1CCC1
H 0.391 3.578 -0.371
O 1.473 0.750 2.039
H -2.619 -3.227 1.689
O 2.310 -1.303 1.741
H -0.191 -3.223 2.332
H 0.756 2.545 1.393
H 0.385 3.388 -2.117
H 2.454 2.041 -0.198
H 2.437 1.956 -1.959
C -0.749 -1.434 1.058
H -1.060 2.986 -1.188
C -1.916 -1.856 0.135
C 0.387 1.532 1.520
C -0.064 0.866 0.210
C -0.480 -2.931 1.326
H -2.827 -1.261 0.151
H -1.569 -1.952 -0.896
C 1.498 -0.471 1.453
C 0.362 -0.584 0.458
C 2.053 1.491 -1.051
H 0.372 -0.288 -2.311
H 2.448 0.474 -1.009
C -1.921 -3.224 0.854
C 0.031 2.949 -1.184
H 0.363 1.227 -3.203
H -1.142 -0.957 1.960
H -1.074 0.725 -2.310
H 0.738 -1.086 -0.432
H -0.410 1.540 2.264
H -1.152 0.929 0.129
H 0.259 -3.316 0.624
C 0.017 0.742 -2.290
H -2.086 -4.111 0.248
C 0.525 1.506 -1.065